Relaxed molecules, calculated positions (Å). Atoms in the order of the SMILES, hydrogens last

atom x y z
C1 -0.667 -1.321 1.428
C2 -1.176 -1.863 0.127
O3 -0.945 -2.991 -0.256
C4 -2.054 -1.024 -0.777
N5 -2.215 0.232 -0.795
C6 -1.639 1.194 0.032
O7 -2.104 1.507 1.100
C8 -0.464 1.919 -0.613
C9 0.794 1.142 -0.474
C10 1.895 1.290 0.304
C11 2.739 0.164 0.031
C12 2.082 -0.582 -0.888
O13 0.892 -0.002 -1.213
H14 -1.468 -0.838 1.983
H15 0.104 -0.569 1.254
H16 -0.239 -2.142 1.997
H17 -2.579 -1.620 -1.519
H18 -0.685 2.094 -1.667
H19 -0.352 2.872 -0.102
H20 2.078 2.098 0.989
H21 3.700 -0.054 0.458
H22 2.306 -1.502 -1.396

Bonds of each atom but hydrogen, with their lengths:
C1: C2 1.498, H14 1.088, H15 1.091, H16 1.087
C2: C1 1.498, O3 1.213, C4 1.514
O3: C2 1.213
C4: C2 1.514, N5 1.266, H17 1.087
N5: C4 1.266, C6 1.393
C6: N5 1.393, O7 1.206, C8 1.524
O7: C6 1.206
C8: C6 1.524, C9 1.485, H18 1.091, H19 1.087
C9: C8 1.485, C10 1.356, O13 1.365
C10: C9 1.356, C11 1.433, H20 1.075
C11: C10 1.433, C12 1.354, H21 1.074
C12: C11 1.354, O13 1.363, H22 1.075
O13: C9 1.365, C12 1.363

Double bonds: C2=O3, C4=N5, C6=O7
Aromatic bonds: C9:C10, C9:O13, C10:C11, C11:C12, C12:O13

C4=N5 Z: C2 and C6 on the same side

SMILES: CC(=O)/C=N\C(=O)Cc1ccco1

---

atom x y z
C1 -2.242 -0.340 -1.632
O2 -0.914 -0.080 -1.247
C3 -0.861 0.685 -0.057
C4 0.572 1.013 0.245
C5 1.085 1.005 1.662
C6 1.452 0.005 0.926
C7 2.185 -1.255 0.709
H8 -2.776 -0.907 -0.863
H9 -2.209 -0.925 -2.547
H10 -2.790 0.589 -1.820
H11 -1.296 0.117 0.776
H12 -1.454 1.602 -0.186
H13 1.024 1.692 -0.476
H14 1.109 1.538 2.594
H15 1.497 -2.037 0.390
H16 2.697 -1.575 1.614
H17 2.918 -1.126 -0.087

Bonds of each atom but hydrogen, with their lengths:
C1: O2 1.407, H8 1.095, H9 1.087, H10 1.095
O2: C1 1.407, C3 1.416
C3: O2 1.416, C4 1.501, H11 1.098, H12 1.100
C4: C3 1.501, C5 1.507, C6 1.501, H13 1.089
C5: C4 1.507, C6 1.295, H14 1.074
C6: C4 1.501, C5 1.295, C7 1.474
C7: C6 1.474, H15 1.089, H16 1.088, H17 1.090

Double bond: C5=C6

SMILES: COC[C@H]1C=C1C

---

atom x y z
C1 1.710 -2.623 1.164
Si2 1.594 -0.820 0.719
C3 1.450 -0.579 -1.121
C4 3.067 0.118 1.381
C5 0.005 -0.105 1.534
C6 0.237 -0.094 3.009
O7 -0.127 -0.960 3.773
C8 -1.162 -0.937 1.122
C9 -1.981 -0.736 0.079
C10 -1.947 0.394 -0.869
C11 -1.882 1.724 -0.442
C12 -1.843 2.772 -1.355
C13 -1.878 2.475 -2.704
F14 -1.839 3.483 -3.592
C15 -1.970 1.177 -3.170
C16 -2.012 0.144 -2.242
H17 1.679 -2.761 2.246
H18 0.887 -3.189 0.729
H19 2.643 -3.049 0.793
H20 0.615 -1.151 -1.528
H21 1.293 0.469 -1.380
H22 2.364 -0.917 -1.613
H23 3.979 -0.211 0.881
H24 3.201 -0.043 2.452
H25 2.966 1.192 1.211
H26 -0.040 0.923 1.174
H27 0.827 0.762 3.383
H28 -1.316 -1.824 1.725
H29 -2.732 -1.492 -0.117
H30 -1.891 1.944 0.615
H31 -1.800 3.802 -1.033
H32 -2.011 0.989 -4.233
H33 -2.086 -0.878 -2.591

Bonds of each atom but hydrogen, with their lengths:
C1: Si2 1.861, H17 1.091, H18 1.089, H19 1.091
Si2: C1 1.861, C3 1.861, C4 1.868, C5 1.924
C3: Si2 1.861, H20 1.091, H21 1.091, H22 1.092
C4: Si2 1.868, H23 1.091, H24 1.091, H25 1.092
C5: Si2 1.924, C6 1.493, C8 1.491, H26 1.090
C6: C5 1.493, O7 1.211, H27 1.105
O7: C6 1.211
C8: C5 1.491, C9 1.341, H28 1.084
C9: C8 1.341, C10 1.475, H29 1.083
C10: C9 1.475, C11 1.398, C16 1.397
C11: C10 1.398, C12 1.390, H30 1.080
C12: C11 1.390, C13 1.382, H31 1.080
C13: C12 1.382, F14 1.344, C15 1.382
F14: C13 1.344
C15: C13 1.382, C16 1.389, H32 1.080
C16: C10 1.397, C15 1.389, H33 1.082

Double bonds: C6=O7, C8=C9
Aromatic bonds: C10:C11, C10:C16, C11:C12, C12:C13, C13:C15, C15:C16

C5 [C@H]: H26, C6, C8 anticlockwise seen from Si2
C8=C9 Z: C5 and C10 on the same side

SMILES: C[Si](C)(C)[C@H](C=O)/C=C\c1ccc(F)cc1

---

atom x y z
N1 0.220 1.143 -3.014
C2 -0.649 -0.021 -3.034
C3 -1.646 -0.119 -1.868
C4 -0.964 -0.167 -0.579
C5 -0.343 -0.197 0.458
C6 0.359 -0.246 1.683
C7 0.287 -1.085 2.753
C8 1.255 -0.619 3.694
C9 1.839 0.464 3.126
O10 1.311 0.712 1.900
H11 -0.326 1.993 -3.038
H12 0.752 1.162 -2.152
H13 -0.023 -0.912 -3.036
H14 -1.210 -0.017 -3.968
H15 -2.318 0.742 -1.891
H16 -2.262 -1.013 -1.985
H17 -0.379 -1.924 2.846
H18 1.482 -1.033 4.660
H19 2.612 1.137 3.445

Bonds of each atom but hydrogen, with their lengths:
N1: C2 1.453, H11 1.011, H12 1.013
C2: N1 1.453, C3 1.537, H13 1.089, H14 1.090
C3: C2 1.537, C4 1.459, H15 1.092, H16 1.092
C4: C3 1.459, C5 1.209
C5: C4 1.209, C6 1.413
C6: C5 1.413, C7 1.362, O10 1.368
C7: C6 1.362, C8 1.428, H17 1.075
C8: C7 1.428, C9 1.355, H18 1.075
C9: C8 1.355, O10 1.358, H19 1.073
O10: C6 1.368, C9 1.358

Triple bond: C4#C5
Aromatic bonds: C6:C7, C6:O10, C7:C8, C8:C9, C9:O10

SMILES: NCCC#Cc1ccco1

---

atom x y z
C1 0.682 -1.764 -3.792
O2 -0.261 -2.025 -2.772
C3 -0.341 -1.118 -1.763
C4 0.448 0.023 -1.663
C5 0.270 0.887 -0.581
C6 -0.675 0.639 0.403
C7 -0.837 1.554 1.588
C8 -0.242 0.972 2.872
C9 1.237 0.733 2.761
F10 1.886 1.910 2.529
F11 1.719 0.242 3.936
C12 -1.457 -0.516 0.283
C13 -1.298 -1.385 -0.780
H14 0.585 -2.576 -4.505
H15 1.699 -1.750 -3.395
H16 0.474 -0.816 -4.288
H17 1.194 0.253 -2.407
H18 0.892 1.771 -0.511
H19 -0.365 2.514 1.379
H20 -1.896 1.749 1.760
H21 -0.404 1.646 3.714
H22 -0.711 0.016 3.110
H23 1.518 0.043 1.967
H24 -2.208 -0.732 1.033
H25 -1.907 -2.272 -0.878

Bonds of each atom but hydrogen, with their lengths:
C1: O2 1.413, H14 1.085, H15 1.092, H16 1.090
O2: C1 1.413, C3 1.359
C3: O2 1.359, C4 1.391, C13 1.398
C4: C3 1.391, C5 1.396, H17 1.078
C5: C4 1.396, C6 1.387, H18 1.083
C6: C5 1.387, C7 1.506, C12 1.400
C7: C6 1.506, C8 1.530, H19 1.090, H20 1.090
C8: C7 1.530, C9 1.502, H21 1.091, H22 1.091
C9: C8 1.502, F10 1.364, F11 1.362, H23 1.089
F10: C9 1.364
F11: C9 1.362
C12: C6 1.400, C13 1.382, H24 1.083
C13: C3 1.398, C12 1.382, H25 1.080

Aromatic bonds: C3:C4, C3:C13, C4:C5, C5:C6, C6:C12, C12:C13

SMILES: COc1ccc(CCC(F)F)cc1

---

atom x y z
O1 -1.010 2.670 1.277
C2 -0.871 1.628 2.211
C3 0.165 0.610 1.812
C4 0.933 0.704 0.728
C5 1.917 -0.341 0.303
C6 1.588 -0.923 -1.054
C7 2.570 -1.055 -2.033
C8 2.270 -1.606 -3.274
C9 0.977 -2.032 -3.554
C10 -0.012 -1.903 -2.583
C11 0.291 -1.351 -1.345
C12 -2.198 0.931 2.435
C13 -3.465 1.626 2.244
O14 -2.955 0.727 1.241
H15 -1.461 2.285 0.516
H16 -0.574 2.098 3.153
H17 0.254 -0.256 2.461
H18 0.836 1.576 0.091
H19 2.920 0.090 0.262
H20 1.942 -1.139 1.049
H21 3.578 -0.723 -1.822
H22 3.044 -1.699 -4.023
H23 0.740 -2.458 -4.519
H24 -1.022 -2.229 -2.793
H25 -0.486 -1.241 -0.598
H26 -2.171 0.072 3.097
H27 -3.450 2.669 1.961
H28 -4.348 1.269 2.757

Bonds of each atom but hydrogen, with their lengths:
O1: C2 1.406, H15 0.965
C2: O1 1.406, C3 1.506, C12 1.516, H16 1.094
C3: C2 1.506, C4 1.332, H17 1.086
C4: C3 1.332, C5 1.497, H18 1.084
C5: C4 1.497, C6 1.513, H19 1.092, H20 1.093
C6: C5 1.513, C7 1.393, C11 1.396
C7: C6 1.393, C8 1.391, H21 1.082
C8: C7 1.391, C9 1.390, H22 1.081
C9: C8 1.390, C10 1.392, H23 1.081
C10: C9 1.392, C11 1.389, H24 1.082
C11: C6 1.396, C10 1.389, H25 1.083
C12: C2 1.516, C13 1.458, O14 1.428, H26 1.085
C13: C12 1.458, O14 1.440, H27 1.081, H28 1.082
O14: C12 1.428, C13 1.440

Double bond: C3=C4
Aromatic bonds: C6:C7, C6:C11, C7:C8, C8:C9, C9:C10, C10:C11

C2 [C@H]: H16, C3, C12 anticlockwise seen from O1
C3=C4 E: C2 and C5 on opposite sides

SMILES: O[C@H](/C=C/Cc1ccccc1)[C@H]1CO1